Conformers (computed, isolated molecules, atoms numbered as in the SMILES, hydrogens last, ±0.4 kJ/mol)

N[C@H]1CC[C@H]1S(=O)(=O)NC1CCCCC1

conformer: shape | relative energy (kJ/mol)
- 1: H16-N1-C2-C3 -56°; C4-C5-S6-O7 38°; C5-S6-N9-C10 102°; S6-N9-C10-C11 82°; N9 on C10 equatorial | 0.00
- 2: H16-N1-C2-C3 62°; C4-C5-S6-O7 -75°; C5-S6-N9-C10 -103°; S6-N9-C10-C11 153°; N9 on C10 equatorial; hydrogen bond N1-H···O8 2.26 Å | 0.94
- 3: H16-N1-C2-C3 -163°; C4-C5-S6-O7 -58°; C5-S6-N9-C10 -89°; S6-N9-C10-C11 158°; N9 on C10 axial; hydrogen bond N9-H···N1 2.18 Å | 1.06
- 4: H16-N1-C2-C3 -170°; C4-C5-S6-O7 154°; C5-S6-N9-C10 -91°; S6-N9-C10-C11 152°; N9 on C10 equatorial | 6.31
- 5: H16-N1-C2-C3 -46°; C4-C5-S6-O7 171°; C5-S6-N9-C10 114°; S6-N9-C10-C11 -162°; N9 on C10 equatorial | 9.08

N[C@H]1CC[C@@H]1S(=O)(=O)NC1CCCCC1

- 1: H16-N1-C2-C3 -177°; C4-C5-S6-O7 -169°; C5-S6-N9-C10 94°; S6-N9-C10-C11 85°; N9 on C10 equatorial | 0.00
- 2: H16-N1-C2-C3 -175°; C4-C5-S6-O7 76°; C5-S6-N9-C10 -94°; S6-N9-C10-C11 -87°; N9 on C10 equatorial | 0.64
- 3: H16-N1-C2-C3 68°; C4-C5-S6-O7 74°; C5-S6-N9-C10 -91°; S6-N9-C10-C11 -85°; N9 on C10 equatorial | 2.14
- 4: H16-N1-C2-C3 74°; C4-C5-S6-O7 -172°; C5-S6-N9-C10 -101°; S6-N9-C10-C11 153°; N9 on C10 equatorial | 3.26
- 5: H16-N1-C2-C3 -176°; C4-C5-S6-O7 -164°; C5-S6-N9-C10 -123°; S6-N9-C10-C11 -156°; N9 on C10 equatorial | 4.44

N[C@H]1CC[C@]2(F)C[C@H](B(O)O)C[C@H]12

- 1: H14-N1-C2-C3 -63°; C7-C8-B9-O10 -52°; C8-B9-O10-H24 -179°; C8-B9-O11-H25 -1° | 0.00
- 2: H14-N1-C2-C3 69°; C7-C8-B9-O10 157°; C8-B9-O10-H24 -4°; C8-B9-O11-H25 4° | 9.74
- 3: H14-N1-C2-C3 -64°; C7-C8-B9-O10 139°; C8-B9-O10-H24 178°; C8-B9-O11-H25 -178° | 12.10
- 4: H14-N1-C2-C3 -57°; C7-C8-B9-O10 145°; C8-B9-O10-H24 177°; C8-B9-O11-H25 -177° | 13.47

N[C@H]1CC[C@]2(F)C[C@H](B(O)O)C[C@@H]12

- 1: H14-N1-C2-C3 -65°; C7-C8-B9-O10 151°; C8-B9-O10-H24 -4°; C8-B9-O11-H25 -176° | 0.00
- 2: H14-N1-C2-C3 -52°; C7-C8-B9-O10 -167°; C8-B9-O10-H24 2°; C8-B9-O11-H25 178° | 1.34
- 3: H14-N1-C2-C3 -65°; C7-C8-B9-O10 25°; C8-B9-O10-H24 -2°; C8-B9-O11-H25 2° | 11.56
- 4: H14-N1-C2-C3 58°; C7-C8-B9-O10 -37°; C8-B9-O10-H24 -176°; C8-B9-O11-H25 -4° | 12.29